Computed heats of reaction (isolated molecules, 298.15 K, ±2 kJ/mol)

reaction                                                                        type                                                 heat of reaction (kJ/mol)  ΔG (kJ/mol)  log10 K
CCCC(O)CF = CCCC=CF + water (O)                                                 loss of water                                        47                         -1           0.1
CCCC(O)CF = CCC=CCF + water (O)                                                 loss of water                                        49                         2            -0.4
CC(=O)C=C=CCF + methylamine (CN) = CN=C(C)C=C=CCF + water (O)                   imine formation with methylamine                     -6                         -1           0.1
CC(=O)C=C=CCF + hydrogen bromide (Br) = CC(=O)C=C(Br)CCF                        addition of hydrogen bromide to the C=C bond         -109                       -62          10.8
CCOC1CCCCN1 + chlorine (ClCl) = CCOC1CCCC(Cl)N1 + hydrogen chloride (Cl)        chlorination of a saturated carbon                   -142                       -141         24.6
CCOC1CCCCN1 + chlorine (ClCl) = CCOC1CC(Cl)CCN1 + hydrogen chloride (Cl)        chlorination of a saturated carbon                   -130                       -128         22.5
CSCC(N)CC#N + chlorine (ClCl) = CSCC(N)C(Cl)C#N + hydrogen chloride (Cl)        chlorination of a saturated carbon                   -99                        -96          16.8
CSCC(N)CC#N + hydrogen peroxide (OO) = CS(=O)CC(N)CC#N + water (O)              oxidation of the sulfur atom with hydrogen peroxide  -220                       -212         37.2
NC(S)C(=O)OCCl + chlorine (ClCl) = NC(S)C(=O)OC(Cl)Cl + hydrogen chloride (Cl)  chlorination of a saturated carbon                   -103                       -101         17.6
NC(S)C(=O)OCCl + chlorine (ClCl) = NC(S)(Cl)C(=O)OCCl + hydrogen chloride (Cl)  chlorination of a saturated carbon                   -115                       -111         19.4
OCCC[SiH3] + methane (C) = 1-propanol (CCCO) + C[SiH3]                          exchange of groups with methane                      0                          -4           0.7
OCCC[SiH3] + chlorine (ClCl) = OCC(Cl)C[SiH3] + hydrogen chloride (Cl)          chlorination of a saturated carbon                   -135                       -130         22.9
CN(C)C1CCC1Cl = CN(C)C1=CCC1 + hydrogen chloride (Cl)                           loss of hydrogen chloride                            62                         15           -2.7
CN(C)C1CCC1Cl + hydrogen ([H][H]) = CN(C)CCCCCl                                 opening of the four-membered ring with hydrogen      -120                       -88          15.5
COC1CCCC(S)O1 + chlorine (ClCl) = COC1CCCC(S)(Cl)O1 + hydrogen chloride (Cl)    chlorination of a saturated carbon                   -131                       -128         22.4
COC1CCCC(S)O1 + chlorine (ClCl) = COC1(Cl)CCCC(S)O1 + hydrogen chloride (Cl)    chlorination of a saturated carbon                   -143                       -141         24.6
C1CNC2CC2SC1 + chlorine (ClCl) = ClC1CCSC2CC2N1 + hydrogen chloride (Cl)        chlorination of a saturated carbon                   -135                       -133         23.3
C1CNC2CC2SC1 + hydrogen ([H][H]) = C1CNCCCSC1                                   opening of the three-membered ring with hydrogen     -128                       -93          16.2
O=COCCO + chlorine (ClCl) = O=COC(Cl)CO + hydrogen chloride (Cl)                chlorination of a saturated carbon                   -124                       -123         21.6
O=COCCO = C=COC=O + water (O)                                                   loss of water                                        38                         -10          1.8
C#CCn1cncn1 + hydrogen ([H][H]) = C=CCn1cncn1                                   hydrogenation of the C#C bond to C=C                 -181                       -144         25.2
C#CCn1cncn1 + methane (C) = propyne (C#CC) + Cn1cncn1                           exchange of groups with methane                      -3                         -8           1.5
CCNC(=O)NCC + methane (C) = ethane (CC) + CCNC(=O)NC                            exchange of groups with methane                      18                         14           -2.4
CCNC(=O)NCC + chlorine (ClCl) = CCNC(=O)NCCCl + hydrogen chloride (Cl)          chlorination of a saturated carbon                   -126                       -123         21.5